Reaction energies, calculated (gas phase, 298.15 K, ±0.9 kcal/mol)

reaction	type	reaction enthalpy (kcal/mol)	Gibbs energy of reaction (kcal/mol)
CC(=O)c1cccc2cc(N)[nH]c12 + ClCl (chlorine) ⇌ CC(=O)c1cc(Cl)cc2cc(N)[nH]c12 + Cl (hydrogen chloride)	chlorination of the aromatic ring	-29.2	-28.8
CC(=O)c1cccc2cc(N)[nH]c12 + C (methane) ⇌ CC (ethane) + Nc1cc2cccc(C=O)c2[nH]1	exchange of groups with methane	8.9	8.2
CC(=O)c1cccc2cc(N)[nH]c12 + O (water) ⇌ CC(O)(O)c1cccc2cc(N)[nH]c12	hydration of the carbonyl group	0.6	12.3
CC(=O)c1cccc2cc(N)[nH]c12 + O[N+](=O)[O-] (nitric acid) ⇌ CC(=O)c1c([N+](=O)[O-])ccc2cc(N)[nH]c12 + O (water)	nitration of the aromatic ring with nitric acid	-24.7	-23.0
CC(=O)c1cccc2cc(S(C)(=O)=O)[nH]c12 + C (methane) ⇌ CC=O (acetaldehyde) + Cc1cccc2cc(S(C)(=O)=O)[nH]c12	exchange of groups with methane	13.4	10.6
CC(=O)c1cccc2cc(S(C)(=O)=O)[nH]c12 + C#N (hydrogen cyanide) ⇌ CC(O)(C#N)c1cccc2cc(S(C)(=O)=O)[nH]c12	addition of hydrogen cyanide to the carbonyl group	-5.0	6.6
CC(=O)c1cccc2cc(S(C)(=O)=O)[nH]c12 + O (water) ⇌ CC(O)(O)c1cccc2cc(S(C)(=O)=O)[nH]c12	hydration of the carbonyl group	-1.2	10.7
CC(=O)c1cccc2cc(S(C)(=O)=O)[nH]c12 + CN (methylamine) ⇌ CN=C(C)c1cccc2cc(S(C)(=O)=O)[nH]c12 + O (water)	imine formation with methylamine	-1.2	0.0
CC(=O)c1cccc2cc([N+](=O)[O-])[nH]c12 + O (water) ⇌ CC(O)(O)c1cccc2cc([N+](=O)[O-])[nH]c12	hydration of the carbonyl group	-1.4	10.5
CC(=O)c1cccc2cc([N+](=O)[O-])[nH]c12 + NO (hydroxylamine) ⇌ CC(=NO)c1cccc2cc([N+](=O)[O-])[nH]c12 + O (water)	oxime formation	-10.3	-8.8
CC(=O)c1cccc2cc([N+](=O)[O-])[nH]c12 + 3 [H][H] (hydrogen) ⇌ CC(=O)c1cccc2cc(N)[nH]c12 + 2 O (water)	reduction of the nitro group with hydrogen	-111.1	-108.0
CC(=O)c1cccc2cc([N+](=O)[O-])[nH]c12 + C (methane) ⇌ CC=O (acetaldehyde) + Cc1cccc2cc([N+](=O)[O-])[nH]c12	exchange of groups with methane	13.3	10.5
CC(C)(C)c1cc2cccc(C(=O)O)c2[nH]1 + ClCl (chlorine) ⇌ CC(C)(CCl)c1cc2cccc(C(=O)O)c2[nH]1 + Cl (hydrogen chloride)	chlorination of a saturated carbon	-28.0	-27.3
CC(C)(C)c1cc2cccc(C(=O)O)c2[nH]1 + ClCl (chlorine) ⇌ CC(C)(C)c1cc2cc(Cl)cc(C(=O)O)c2[nH]1 + Cl (hydrogen chloride)	chlorination of the aromatic ring	-28.8	-28.4
CC(C)(C)c1cc2cccc(C(=O)O)c2[nH]1 + O[N+](=O)[O-] (nitric acid) ⇌ CC(C)(C)c1[nH]c2c(C(=O)O)cccc2c1[N+](=O)[O-] + O (water)	nitration of the aromatic ring with nitric acid	-28.4	-26.2
CC(C)(C)c1cc2cccc(C(=O)O)c2[nH]1 + C (methane) ⇌ CC (ethane) + CC(C)c1cc2cccc(C(=O)O)c2[nH]1	exchange of groups with methane	5.2	3.7